**Enthalpies of isomers (computed, isolated molecules, 298.15 K)**

C11H18O4 (±3 kJ/mol)

isomer: enthalpy above the lowest of these (kJ/mol)
CC(=O)O[C@H]1CC[C@H](CO)[C@@H](C(C)=O)C1: 0
CC(=O)O[C@H]1C[C@H](CO)CC[C@H]1C(C)=O: 6

C9H12O3S (±1 kJ/mol)

C=C[C@H](CC(=O)O)S/C=C/[C@@H]1CO1: 0
C=C[C@H](CC(=O)O)S/C=C\[C@H]1CO1: 2
C=C[C@H](CC(=O)O)S/C=C\[C@@H]1CO1: 6
C=C[C@H](CC(=O)O)S/C=C/[C@H]1CO1: 7